Geometry (calculated, isolated molecules, Å, at the energy minimum)

COC(=O)c1cccc(F)c1C(F)(F)F, C9H6F4O2:

Rotational constants (GHz): 0.839, 0.582, 0.390

21
COC(=O)c1cccc(F)c1C(F)(F)F
C -0.9275 -0.4814 -2.0844
F 1.3899 1.6593 -1.5974
H 2.6079 1.0582 2.4263
C -2.4859 -1.3298 -0.4895
H 1.1899 1.4921 3.3991
O 0.7482 -0.8235 2.3125
O 0.8313 1.2176 1.3714
F -0.6453 -0.2149 -3.3617
C 1.3717 0.3312 -1.4682
C -0.3648 -0.4400 0.2353
C 0.0032 -0.1876 -1.0931
H 1.8855 2.6840 2.2624
H -1.8322 -1.2345 1.5597
C -1.5904 -1.0271 0.5278
H -3.4388 -1.7812 -0.2566
F 1.7947 -0.1865 -2.6212
C 0.4818 -0.0701 1.4132
C -2.1605 -1.0448 -1.8061
C 1.6870 1.6348 2.4438
F 2.2865 -0.0001 -0.5492
H -2.8323 -1.2558 -2.6241

CC(=O)O[C@H](Nc1ccc(Cl)cc1)C(=O)O, C10H10ClNO4:

Rotational constants (GHz): 0.882, 0.234, 0.198

26
CC(=O)O[C@H](Nc1ccc(Cl)cc1)C(=O)O
C -2.6277 1.1453 -0.3932
C -0.2945 0.9567 -0.9910
C -0.6373 1.2061 -2.3232
C 0.0021 -2.9596 1.7465
H 4.3888 -0.0348 1.7905
C -2.9489 1.3933 -1.7177
H 0.9163 -3.5469 1.6972
Cl -4.5997 1.6629 -2.1700
C -1.3037 0.9246 -0.0275
C 0.3404 -1.5016 1.7781
C -1.9555 1.4250 -2.6883
O 3.4261 0.0264 1.8399
H -2.2139 1.6192 -3.7186
H -0.5648 -3.2164 2.6338
O 3.6860 0.3027 -0.3746
C 1.4612 0.2340 0.5547
H -0.5791 -3.1745 0.8521
N 1.0524 0.7866 -0.6675
H -1.0766 0.7294 1.0108
H 1.0598 0.7657 1.4135
H -3.4068 1.1190 0.3542
C 2.9806 0.2092 0.5924
H 1.6728 0.5789 -1.4344
O 0.0084 -0.7216 2.6306
H 0.1384 1.2347 -3.0772
O 1.0751 -1.1644 0.6889

CO[C@H]1SCN[C@H](CCc2cnccn2)[C@H]1/C=N/O, C12H18N4O2S:

Rotational constants (GHz): 0.566, 0.161, 0.139

37
CO[C@H]1SCN[C@H](CCc2cnccn2)[C@H]1/C=N/O
H 1.6318 1.1584 -1.4941
N 3.2735 4.3943 0.0497
C 0.4271 -3.0565 -0.7582
S -1.0377 -3.7570 0.0847
H -0.0920 1.3535 0.2903
H -3.9518 1.9763 2.0015
O -3.6623 1.6966 1.1306
H 0.8773 0.3579 1.3549
C -3.3530 -2.9102 -1.9569
C 3.7311 4.2329 1.2912
H -4.2692 -2.9164 -1.3607
H 2.5753 0.0878 -0.4670
H 1.1870 -1.9801 0.7741
C -2.0671 -2.2668 -0.0905
H 0.1655 -2.8849 -1.8010
C 2.5536 2.1108 0.1731
H 1.1928 -3.8268 -0.7087
H -3.5799 -2.5770 -2.9648
H -1.1634 -1.1969 1.5205
O -2.4183 -1.9906 -1.4226
C 2.6876 3.3293 -0.4950
H 2.3102 3.4420 -1.5037
N 3.0169 1.9624 1.4194
C 1.8823 0.9282 -0.4567
C -1.3672 -1.0194 0.4625
C 0.6213 0.5275 0.3050
C 3.6020 3.0262 1.9677
H 4.2105 5.0834 1.7568
H -2.9634 -2.4704 0.5054
H -0.2585 -0.5676 -1.3217
H -2.5738 0.5422 -0.6137
H -2.9365 -3.9178 -1.9842
N -2.7994 0.6296 1.4278
N 0.9128 -1.8304 -0.1911
C -2.3075 0.1397 0.3606
H 3.9795 2.9138 2.9755
C -0.0372 -0.7239 -0.2607

CCO[C@]1(C(F)F)CCS[C@@H](CO)C[C@@H]1C#Cc1nnn[nH]1, C13H18F2N4O2S:

Rotational constants (GHz): 0.326, 0.178, 0.138

40
CCO[C@]1(C(F)F)CCS[C@@H](CO)C[C@@H]1C#Cc1nnn[nH]1
H -2.1481 -0.9900 -0.8052
C 3.3009 0.0901 1.7914
C -2.9164 1.8230 -1.7754
C 0.5919 -1.5211 -1.8488
H 2.3027 -3.6293 -2.5972
N 0.1468 -2.0144 -4.2086
C -1.1836 0.2321 0.7559
H 1.9494 0.9241 -0.3294
H 3.9211 0.2883 0.9177
F -3.4166 -0.5685 0.6604
N 1.5774 -3.6395 -4.5157
H -0.8800 2.4528 -1.4848
C -0.4545 1.4162 2.9361
O 2.9195 -1.2693 1.6997
O -1.5319 1.4689 0.1730
H 2.5490 2.0681 1.8261
H 0.6977 1.8953 0.4076
H -0.3688 2.3453 2.3750
H 3.9106 0.2647 2.6829
C 0.2836 -0.2141 0.4578
H -3.5559 0.9664 -1.5714
H -1.0609 0.7232 -1.7222
N 1.6593 -3.2135 -3.2479
H 2.4235 -1.4796 2.4962
C 1.2684 0.9755 0.5215
H -2.8905 1.9892 -2.8519
H -2.4146 0.7992 2.3730
C 0.4363 -0.9298 -0.8075
F -1.8153 -2.0438 0.8471
C -1.5147 1.5956 -1.2550
C -1.3958 0.4304 2.2555
S 1.1989 0.7863 3.3254
C 2.1240 1.0626 1.7833
H -0.8659 1.6719 3.9116
H -1.3305 -0.5360 2.7555
N 0.6699 -2.9154 -5.0784
C -2.1504 -0.8557 0.2749
H 0.5425 -0.9309 1.2360
C 0.7773 -2.2146 -3.0664
H -3.3561 2.6963 -1.2977

C=CC(=O)CC(F)(F)F, C5H5F3O:

Rotational constants (GHz): 2.517, 1.252, 1.002

14
C=CC(=O)CC(F)(F)F
H -0.1935 -1.6060 -1.4066
H 0.8515 2.4429 -0.6943
H -1.2957 -0.6904 -0.3603
F 1.5865 -1.9665 0.4622
F 0.2487 -0.8668 1.7393
C 0.2187 1.6366 -0.3487
C 0.3115 -1.6231 0.6354
H -1.3929 1.0653 0.9054
O 1.4395 0.2336 -1.7633
C -0.7562 1.8559 0.5367
C 0.5439 0.3281 -0.9499
C -0.2529 -0.9142 -0.5705
H -0.9317 2.8468 0.9280
F -0.3776 -2.7422 0.8866